Calculated positions (Å), relaxed molecules. Atoms in no particular order

{"atoms": ["H", "C", "C", "H", "C", "H", "O", "C", "H", "H", "C", "H", "H", "H", "H", "H", "H", "C", "C", "H", "C", "C", "H", "H", "C", "C", "H", "H", "H", "H", "H", "N"],
 "positions": [[1.786, -2.201, 2.544], [-2.502, -0.598, -0.706], [-0.579, 0.862, -0.141], [0.338, -1.704, 0.552], [1.93, -1.315, 1.926], [-3.441, -2.441, -1.179], [-3.172, -0.213, 0.237], [-0.477, -0.829, 2.327], [2.29, -0.514, 2.576], [2.715, -1.544, 1.207], [-0.392, 2.077, -1.009], [-0.79, -0.455, -1.791], [0.852, 3.375, -2.074], [1.025, 1.176, 1.208], [2.65, 2.353, -0.432], [-2.3, -1.915, -2.433], [2.76, -0.032, -0.205], [0.615, -0.919, 1.262], [0.795, 2.482, -1.461], [-1.292, 2.617, -1.278], [0.748, 0.397, 0.484], [-3.045, -1.582, -1.714], [-1.465, -0.657, 1.905], [1.514, -0.301, -1.404], [1.828, 0.37, -0.596], [2.075, 1.766, -1.155], [-3.869, -1.11, -2.245], [-1.293, 1.096, 0.646], [-0.256, -0.014, 3.022], [-0.515, -1.753, 2.905], [2.69, 1.714, -2.056], [-1.223, -0.188, -0.924]]}

Bonds of each atom but hydrogen, with their lengths:
C2: O7 1.219, C22 1.510, N32 1.361
C3: C11 1.505, C21 1.539, H28 1.088, N32 1.460
C5: H1 1.090, H9 1.093, H10 1.089, C18 1.525
O7: C2 1.219
C8: C18 1.528, H23 1.088, H29 1.094, H30 1.091
C11: C3 1.505, C19 1.333, H20 1.083
C18: H4 1.094, C5 1.525, C8 1.528, C21 1.535
C19: C11 1.333, H13 1.085, C26 1.498
C21: C3 1.539, H14 1.099, C18 1.535, C25 1.528
C22: C2 1.510, H6 1.087, H16 1.088, H27 1.088
C25: H17 1.088, C21 1.528, H24 1.096, C26 1.524
C26: H15 1.094, C19 1.498, C25 1.524, H31 1.092
N32: C2 1.361, C3 1.460, H12 1.005

Double bonds: C2=O7, C11=C19

SMILES: CC(=O)N[C@@H]1C=CCC[C@@H]1C(C)C

Atoms in the order of the SMILES: C22, C2, O7, N32, C3, C11, C19, C26, C25, C21, C18, C8, C5

{"atoms": ["C", "C", "H", "H", "N", "H", "H", "C", "H", "C", "C", "H", "C", "H", "H", "C", "H", "C", "H", "H", "H", "H", "C", "C", "C", "H", "C", "C", "H"],
 "positions": [[3.37, 0.527, 3.155], [2.942, -0.535, 0.91], [0.186, 1.35, -2.352], [-3.413, 1.058, -0.041], [-3.894, 0.863, -0.912], [-3.597, -0.158, -2.672], [2.793, 0.631, 4.073], [-0.096, -0.621, -1.405], [2.506, -1.385, -1.012], [2.478, 0.212, 1.988], [-3.003, 0.084, -1.785], [-0.671, 0.791, 0.84], [2.122, -0.801, -0.184], [3.955, -0.916, 0.923], [4.112, -0.256, 3.304], [-2.52, -1.194, -1.161], [0.779, 1.262, 2.773], [-1.865, 0.963, -2.205], [-2.143, 1.911, -2.648], [-3.287, -1.882, -0.821], [3.906, 1.463, 2.994], [-4.712, 0.315, -0.673], [0.345, 0.417, 0.856], [1.164, 0.683, 1.944], [-1.235, -1.505, -0.984], [0.508, -1.166, -2.14], [0.815, -0.328, -0.226], [-0.58, 0.652, -2.038], [-0.967, -2.435, -0.498]]}

Bonds of each atom but hydrogen, with their lengths:
C1: H7 1.089, C10 1.502, H15 1.089, H21 1.091
C2: C10 1.391, C13 1.393, H14 1.082
N5: H4 1.014, C11 1.471, H22 1.013
C8: C25 1.502, H26 1.096, C27 1.518, C28 1.502
C10: C1 1.502, C2 1.391, C24 1.397
C11: N5 1.471, H6 1.095, C16 1.502, C18 1.498
C13: C2 1.393, H9 1.084, C27 1.391
C16: C11 1.502, H20 1.085, C25 1.334
C18: C11 1.498, H19 1.083, C28 1.333
C23: H12 1.083, C24 1.388, C27 1.395
C24: C10 1.397, H17 1.082, C23 1.388
C25: C8 1.502, C16 1.334, H29 1.083
C27: C8 1.518, C13 1.391, C23 1.395
C28: H3 1.083, C8 1.502, C18 1.333

Double bonds: C16=C25, C18=C28
Aromatic bonds: C2:C10, C2:C13, C10:C24, C13:C27, C23:C24, C23:C27

C11 [C@@H]: H6, N5, C18 clockwise seen from C16

SMILES: Cc1ccc([C@H]2C=C[C@@H](N)C=C2)cc1

Atoms in the order of the SMILES: C1, C10, C24, C23, C27, C8, C25, C16, C11, N5, C18, C28, C13, C2